**Calculated tautomers (isolated molecules, 298.15 K, machine-learned potential, ±1.7 kJ/mol)**

| tautomer A | tautomer B | ΔH (A to B) (kJ/mol) | ΔG (A to B) (kJ/mol) |
| --- | --- | --- | --- |
| CCCC(=O)ON=CN(C)C | CCC=C(O)ON=CN(C)C | 94 | 94 |
| CC(C)CC(=O)N(C)CF | CC(C)C=C(O)N(C)CF | 97 | 98 |
| CC(=O)n1ncnc1O | CC(=O)n1nc[nH]c1=O | -7 | -9 |
| CC(=O)n1ncnc1O | C=C(O)n1ncnc1O | 87 | 88 |
| CC(=O)n1ncnc1O | C=C(O)n1nc[nH]c1=O | 53 | 54 |
| CC(=O)n1ncnc1O | CC(=O)n1[nH]cnc1=O | 32 | 28 |